# Calculated conformers (gas phase, atoms numbered as in the SMILES, hydrogens last, machine-learned potential, ±0.4 kJ/mol)

## CP(C)[C@H]1CCC[C@]2(C(=O)O)[C@H]1CS[C@@H]2C(C)(C)C

{"conformer": "1", "shape": "C1-P2-C4-C5 172°; C7-C8-C9-O10 6°; C8-C9-O11-H33 -180°; S14-C15-C16-C17 -180°; P2 on C4 equatorial; C9 on C8 axial; C15 on C8 equatorial; C13 on C12 axial", "delta_e_kj_per_mol": 0.00}
{"conformer": "2", "shape": "C1-P2-C4-C5 69°; C7-C8-C9-O10 6°; C8-C9-O11-H33 -180°; S14-C15-C16-C17 63°; P2 on C4 equatorial; C9 on C8 axial; C15 on C8 equatorial; C13 on C12 axial", "delta_e_kj_per_mol": 5.27}
{"conformer": "3", "shape": "C1-P2-C4-C5 -32°; C7-C8-C9-O10 -173°; C8-C9-O11-H33 179°; S14-C15-C16-C17 -179°; P2 on C4 equatorial; C9 on C8 axial; C15 on C8 equatorial; C13 on C12 axial", "delta_e_kj_per_mol": 8.62}
{"conformer": "4", "shape": "C1-P2-C4-C5 -163°; C7-C8-C9-O10 6°; C8-C9-O11-H33 -180°; S14-C15-C16-C17 64°; P2 on C4 equatorial; C9 on C8 axial; C15 on C8 equatorial; C13 on C12 axial", "delta_e_kj_per_mol": 10.90}
{"conformer": "5", "shape": "C1-P2-C4-C5 171°; C7-C8-C9-O10 7°; C8-C9-O11-H33 -1°; S14-C15-C16-C17 179°; P2 on C4 equatorial; C9 on C8 axial; C15 on C8 equatorial; C13 on C12 axial", "delta_e_kj_per_mol": 22.23}

## NCc1c(CO)ncnc1C(F)(F)F

{"conformer": "1", "shape": "H15-N1-C2-C3 65°; N1-C2-C3-C4 75°; C3-C4-C5-O6 -71°; C4-C5-O6-H21 57°; N9-C10-C11-F12 -129°; hydrogen bond O6-H···N1 1.92 Å", "delta_e_kj_per_mol": 0.00}
{"conformer": "2", "shape": "H15-N1-C2-C3 -71°; N1-C2-C3-C4 -77°; C3-C4-C5-O6 179°; C4-C5-O6-H21 1°; N9-C10-C11-F12 -113°; hydrogen bond O6-H···N7 1.99 Å", "delta_e_kj_per_mol": 2.88}
{"conformer": "3", "shape": "H15-N1-C2-C3 -57°; N1-C2-C3-C4 86°; C3-C4-C5-O6 -177°; C4-C5-O6-H21 -4°; N9-C10-C11-F12 -127°; hydrogen bond O6-H···N7 1.98 Å", "delta_e_kj_per_mol": 6.16}
{"conformer": "4", "shape": "H15-N1-C2-C3 -63°; N1-C2-C3-C4 -80°; C3-C4-C5-O6 77°; C4-C5-O6-H21 68°; N9-C10-C11-F12 -115°; hydrogen bond N1-H···O6 2.28 Å", "delta_e_kj_per_mol": 11.40}
{"conformer": "5", "shape": "H15-N1-C2-C3 173°; N1-C2-C3-C4 112°; C3-C4-C5-O6 -175°; C4-C5-O6-H21 -5°; N9-C10-C11-F12 -84°; hydrogen bond O6-H···N7 1.97 Å", "delta_e_kj_per_mol": 16.07}